Computed enthalpies of homolysis (isolated molecules, 298.15 K, ±2 kJ/mol)

CC(=O)NC1C(=O)NC1S

bond,radicals formed,enthalpy of homolysis (kJ/mol)
C-S,CC(=O)NC1[CH]NC1=O + [SH],314
S-H,CC(=O)NC1C(=O)NC1[S] + [H],366
C-C,[CH3] + O=[C]NC1C(=O)NC1S,379
C-H,CC(=O)N[C]1C(=O)NC1S + [H],380
C-H,CC(=O)NC1[C](S)NC1=O + [H],394
C-N,C[C]=O + [NH]C1C(=O)NC1S,395
C-N,CC([NH])=O + O=C1[CH]C(S)N1,401
C-H,[CH2]C(=O)NC1C(=O)NC1S + [H],412
N-H,CC(=O)[N]C1C(=O)NC1S + [H],442
N-H,CC(=O)NC1C(=O)[N]C1S + [H],457

CC(=O)NC1CC(=O)N1

bond,radicals formed,enthalpy of homolysis (kJ/mol)
C-C,[CH3] + O=[C]NC1CC(=O)N1,373
C-H,CC(=O)N[C]1CC(=O)N1 + [H],401
C-N,C[C]=O + [NH]C1CC(=O)N1,403
C-N,CC([NH])=O + O=C1C[CH]N1,407
C-H,[CH2]C(=O)NC1CC(=O)N1 + [H],411
C-H,CC(=O)NC1[CH]C(=O)N1 + [H],423
N-H,CC(=O)[N]C1CC(=O)N1 + [H],454
N-H,CC(=O)NC1CC(=O)[N]1 + [H],460

CC(=O)NC1CNC1=O

bond,radicals formed,enthalpy of homolysis (kJ/mol)
C-C,[CH3] + O=[C]NC1CNC1=O,375
C-H,CC(=O)N[C]1CNC1=O + [H],381
C-N,C[C]=O + [NH]C1CNC1=O,397
C-N,CC([NH])=O + O=C1[CH]CN1,404
C-H,[CH2]C(=O)NC1CNC1=O + [H],412
C-H,CC(=O)NC1[CH]NC1=O + [H],415
N-H,CC(=O)[N]C1CNC1=O + [H],455
N-H,CC(=O)NC1C[N]C1=O + [H],455

CC(=O)OC1C(=O)NC1c1ccc(N)cc1

bond,radicals formed,enthalpy of homolysis (kJ/mol)
C-H,CC(=O)OC1[C](c2ccc(N)cc2)NC1=O + [H],370
C-O,CC([O])=O + Nc1ccc(C2[CH]C(=O)N2)cc1,372
N-H,CC(=O)OC1C(=O)NC1c1ccc([NH])cc1 + [H],382
C-O,C[C]=O + Nc1ccc(C2NC(=O)C2[O])cc1,397
C-C,[CH3] + Nc1ccc(C2NC(=O)C2O[C]=O)cc1,405
C-H,CC(=O)O[C]1C(=O)NC1c1ccc(N)cc1 + [H],411
C-H,[CH2]C(=O)OC1C(=O)NC1c1ccc(N)cc1 + [H],414
C-N,CC(=O)OC1C(=O)NC1c1cc[c]cc1 + [NH2],439
C-C,CC(=O)OC1[CH]NC1=O + Nc1cc[c]cc1,442
N-H,CC(=O)OC1C(=O)[N]C1c1ccc(N)cc1 + [H],460
C-H,CC(=O)OC1C(=O)NC1c1[c]cc(N)cc1 + [H],473
C-H,CC(=O)OC1C(=O)NC1c1c[c]c(N)cc1 + [H],474

CC(=O)OC1CC(=O)N1

bond,radicals formed,enthalpy of homolysis (kJ/mol)
C-O,CC([O])=O + O=C1C[CH]N1,387
C-C,[CH3] + O=[C]OC1CC(=O)N1,401
C-H,[CH2]C(=O)OC1CC(=O)N1 + [H],412
C-O,C[C]=O + [O]C1CC(=O)N1,416
C-H,CC(=O)O[C]1CC(=O)N1 + [H],421
C-H,CC(=O)OC1[CH]C(=O)N1 + [H],428
N-H,CC(=O)OC1CC(=O)[N]1 + [H],474

CC(=O)OC1NC(=O)C1C(F)F

bond,radicals formed,enthalpy of homolysis (kJ/mol)
C-O,CC([O])=O + O=C1N[CH]C1C(F)F,387
C-C,CC(=O)OC1[CH]C(=O)N1 + F[CH]F,399
C-C,[CH3] + O=[C]OC1NC(=O)C1C(F)F,404
C-O,C[C]=O + [O]C1NC(=O)C1C(F)F,417
C-H,[CH2]C(=O)OC1NC(=O)C1C(F)F + [H],420
C-H,CC(=O)O[C]1NC(=O)C1C(F)F + [H],425
C-H,CC(=O)OC1NC(=O)C1[C](F)F + [H],426
C-H,CC(=O)OC1NC(=O)[C]1C(F)F + [H],434
N-H,CC(=O)OC1[N]C(=O)C1C(F)F + [H],476
C-F,CC(=O)OC1NC(=O)C1[CH]F + [F],498

CC(=O)OC1NC(=O)C1P(C)C

bond,radicals formed,enthalpy of homolysis (kJ/mol)
C-P,C[P]C1C(=O)NC1OC(C)=O + [CH3],312
C-P,CC(=O)OC1[CH]C(=O)N1 + C[P]C,321
C-O,CC([O])=O + CP(C)C1[CH]NC1=O,386
C-H,CC(=O)OC1NC(=O)[C]1P(C)C + [H],396
C-C,[CH3] + CP(C)C1C(=O)NC1O[C]=O,401
C-H,[CH2]P(C)C1C(=O)NC1OC(C)=O + [H],412
C-O,C[C]=O + CP(C)C1C(=O)NC1[O],413
C-H,[CH2]C(=O)OC1NC(=O)C1P(C)C + [H],414
C-H,CC(=O)O[C]1NC(=O)C1P(C)C + [H],419
N-H,CC(=O)OC1[N]C(=O)C1P(C)C + [H],453

CC(C)(C)C1C(=O)NC1B(O)O

bond,radicals formed,enthalpy of homolysis (kJ/mol)
C-H,CC(C)(C)C1[C](B(O)O)NC1=O + [H],361
C-C,C[C](C)C + O=C1[CH]C(B(O)O)N1,365
C-C,[CH3] + C[C](C)C1C(=O)NC1B(O)O,366
C-H,CC(C)(C)[C]1C(=O)NC1B(O)O + [H],399
C-B,CC(C)(C)C1[CH]NC1=O + O[B]O,422
C-H,[CH2]C(C)(C)C1C(=O)NC1B(O)O + [H],426
N-H,CC(C)(C)C1C(=O)[N]C1B(O)O + [H],447
O-H,CC(C)(C)C1C(=O)NC1B([O])O + [H],477
B-O,CC(C)(C)C1C(=O)NC1[B]O + [OH],629